Calculated conformers (gas phase, atoms numbered as in the SMILES, hydrogens last, ±0.004 eV):

N#C[C@H]1O[C@H]1c1cccs1

| conformer | shape | energy above the lowest (eV) |
| --- | --- | --- |
| 1 | O4-C5-C6-C7 16° | 0.000 |
| 2 | O4-C5-C6-C7 -167° | 0.012 |

N#CC[C@H]1O[C@H]1C(F)(F)F

| conformer | shape | energy above the lowest (eV) |
| --- | --- | --- |
| 1 | C2-C3-C4-O5 -165°; O5-C6-C7-F8 153° | 0.000 |
| 2 | C2-C3-C4-O5 89°; O5-C6-C7-F8 -88° | 0.010 |